Calculated bonds broken and formed (gas phase, 298.15 K, bond dissociation enthalpies in kJ/mol, ±2 kJ/mol):

CC(=O)Oc1ccc(C(=O)O)o1 + OO → O=C(O)O + CC(=O)Oc1ccc(O)o1; broken C-C in CC(=O)Oc1ccc(C(=O)O)o1 478, O-O in OO 210; formed C-O in O=C(O)O 465, C-O in CC(=O)Oc1ccc(O)o1 493; ΔH 688 - 958 = -270 kJ/mol

NC1CC(Cl)C(=O)O1 + BrBr → O=C1OC(Br)CC1Cl + NBr; broken C-N in NC1CC(Cl)C(=O)O1 389, Br-Br in BrBr 192; formed C-Br in O=C1OC(Br)CC1Cl 286, N-Br in NBr 218; ΔH 581 - 504 = 77 kJ/mol